**Geometry, calculated (gas phase, Å, at the energy minimum)**

C#CCc1ccc(-c2ccc(Cl)cc2)o1, C13H9ClO

24
C#CCc1ccc(-c2ccc(Cl)cc2)o1 C13H9ClO
C -4.281 -3.482 0.737
C -3.763 -2.399 0.647
C -3.129 -1.089 0.536
C -1.665 -1.196 0.280
C -0.808 -2.234 0.127
C 0.481 -1.656 -0.099
C 0.314 -0.305 -0.066
C 1.222 0.820 -0.216
C 2.572 0.602 -0.509
C 3.450 1.665 -0.648
C 2.977 2.963 -0.494
Cl 4.070 4.294 -0.668
C 1.642 3.205 -0.205
C 0.770 2.133 -0.067
O -1.002 -0.013 0.167
H -4.745 -4.433 0.818
H -3.297 -0.523 1.455
H -3.599 -0.522 -0.270
H -1.069 -3.276 0.171
H 1.406 -2.180 -0.259
H 2.940 -0.406 -0.633
H 4.492 1.496 -0.875
H 1.292 4.220 -0.090
H -0.270 2.316 0.160

Rotational constants (GHz): 2.591, 0.188, 0.175

C#CCc1ccc(-c2ccc([N+](=O)[O-])cc2)o1, C13H9NO3

26
C#CCc1ccc(-c2ccc([N+](=O)[O-])cc2)o1 C13H9NO3
C 0.156 4.365 4.153
C -0.023 3.911 3.052
C -0.240 3.351 1.722
C 0.064 1.893 1.673
C 0.517 0.993 2.580
C 0.604 -0.256 1.891
C 0.197 -0.024 0.612
C 0.049 -0.871 -0.558
C 0.464 -2.208 -0.517
C 0.323 -3.027 -1.623
C -0.238 -2.497 -2.777
N -0.388 -3.357 -3.952
O -0.897 -2.870 -4.951
O 0.006 -4.512 -3.864
C -0.658 -1.178 -2.852
C -0.512 -0.367 -1.737
O -0.138 1.294 0.469
H 0.306 4.774 5.121
H -1.276 3.516 1.420
H 0.385 3.877 0.997
H 0.754 1.201 3.608
H 0.920 -1.200 2.299
H 0.905 -2.606 0.385
H 0.639 -4.057 -1.609
H -1.088 -0.807 -3.768
H -0.834 0.662 -1.775

Rotational constants (GHz): 2.155, 0.168, 0.156

C#CCc1ccc(-c2ccccc2)o1, C13H10O

24
C#CCc1ccc(-c2ccccc2)o1 C13H10O
C 2.592 0.820 4.829
C 1.982 1.165 3.850
C 1.240 1.577 2.663
C 0.937 0.426 1.765
C 1.202 -0.901 1.812
C 0.629 -1.462 0.627
C 0.056 -0.432 -0.056
C -0.677 -0.347 -1.310
C -0.854 -1.488 -2.098
C -1.557 -1.418 -3.291
C -2.094 -0.206 -3.719
C -1.921 0.932 -2.941
C -1.217 0.866 -1.745
O 0.240 0.733 0.637
H 3.130 0.521 5.694
H 0.307 2.058 2.964
H 1.815 2.326 2.114
H 1.738 -1.409 2.593
H 0.641 -2.494 0.327
H -0.439 -2.433 -1.775
H -1.686 -2.308 -3.890
H -2.643 -0.153 -4.648
H -2.336 1.876 -3.263
H -1.086 1.752 -1.141

Rotational constants (GHz): 2.745, 0.307, 0.277

C#CCc1ccc(-c2ccncc2)o1, C12H9NO

23
C#CCc1ccc(-c2ccncc2)o1 C12H9NO
C -2.800 -1.301 -4.329
C -2.668 -0.860 -3.217
C -2.500 -0.326 -1.869
C -1.079 -0.375 -1.423
C 0.078 -0.778 -2.005
C 1.105 -0.561 -1.037
C 0.498 -0.042 0.066
C 0.987 0.383 1.366
C 0.133 0.919 2.329
C 0.661 1.306 3.554
N 1.951 1.201 3.881
C 2.761 0.687 2.950
C 2.338 0.269 1.698
O -0.845 0.076 -0.162
H -2.925 -1.690 -5.309
H -2.856 0.706 -1.837
H -3.120 -0.893 -1.171
H 0.175 -1.177 -2.999
H 2.156 -0.763 -1.149
H -0.922 1.031 2.129
H 0.012 1.724 4.312
H 3.805 0.604 3.223
H 3.052 -0.140 0.997

Rotational constants (GHz): 2.821, 0.305, 0.276

C#CCc1ccc(CN)o1, C8H9NO

19
C#CCc1ccc(CN)o1 C8H9NO
C -3.500 -0.392 -2.492
C -2.899 -0.472 -1.452
C -2.166 -0.572 -0.194
C -0.717 -0.266 -0.366
C 0.050 0.087 -1.423
C 1.384 0.236 -0.913
C 1.327 -0.041 0.413
C 2.330 -0.030 1.511
N 2.128 0.994 2.536
O 0.041 -0.352 0.765
H -4.036 -0.325 -3.406
H -2.601 0.114 0.536
H -2.281 -1.577 0.215
H -0.296 0.223 -2.432
H 2.268 0.512 -1.461
H 3.312 0.112 1.064
H 2.342 -1.000 2.009
H 2.075 1.905 2.098
H 1.237 0.845 2.991

Rotational constants (GHz): 4.212, 0.655, 0.591

C#CCc1ccc([SiH3])o1, C7H8OSi

17
C#CCc1ccc([SiH3])o1 C7H8OSi
C -0.133 -3.677 -0.182
C 0.619 -2.738 -0.225
C 1.527 -1.591 -0.280
C 0.810 -0.292 -0.423
C 0.736 0.614 -1.430
C -0.121 1.657 -0.959
C -0.511 1.318 0.302
Si -1.617 2.146 1.534
O 0.066 0.112 0.636
H -0.799 -4.503 -0.145
H 2.205 -1.702 -1.126
H 2.138 -1.572 0.624
H 1.224 0.542 -2.386
H -0.414 2.549 -1.486
H -2.027 3.426 0.931
H -0.900 2.392 2.799
H -2.804 1.320 1.815

Rotational constants (GHz): 2.750, 0.777, 0.654